**Bonds broken and formed (calculated, isolated molecules, 298.15 K, bond dissociation enthalpies in kJ/mol, machine-learned potential, ±2 kJ/mol)**

COCOC(=O)CC(C)C + methane (C) → COCOC + CC(C)CC=O
Broken: O-C in COCOC(=O)CC(C)C 402.9, C-H in methane (C) 438.0
Formed: O-C in COCOC 347.7, C-H in CC(C)CC=O 372.3
ΔH = 840.9 - 720.0 = 120.9 kJ/mol

COCOC(=O)CC1CO1 + chloromethane (CCl) → methane (C) + COCOC(=O)CC1(Cl)CO1
Broken: H-C in COCOC(=O)CC1CO1 430.6, C-Cl in chloromethane (CCl) 349.7
Formed: H-C in methane (C) 438.0, C-Cl in COCOC(=O)CC1(Cl)CO1 373.1
ΔH = 780.3 - 811.1 = -30.8 kJ/mol